## Heats of reaction, calculated (gas phase, 298.15 K, ±0.04 eV)

reaction: type | heat of reaction (eV) | ΔG (eV)
Cc1cccc(S(=O)(=O)NCC2CC2)c1 + nitric acid, O[N+](=O)[O-] → Cc1cc([N+](=O)[O-])cc(S(=O)(=O)NCC2CC2)c1 + water, O: nitration of the aromatic ring with nitric acid | -1.254 | -1.183
Cc1cccc(S(=O)(=O)NCC2CC2)c1 + hydrogen, [H][H] → Cc1cccc(S(=O)(=O)NCC(C)C)c1: opening of the three-membered ring with hydrogen | -1.628 | -1.283
Cc1cccc(S(=O)(=O)NCC2CC2)c1 + chlorine, ClCl → Cc1cccc(S(=O)(=O)NCC2CC2Cl)c1 + hydrogen chloride, Cl: chlorination of a saturated carbon | -1.211 | -1.168
Cc1cccc(S(=O)(=O)NCC2CC2)c1 + hydrogen, [H][H] → CCCCNS(=O)(=O)c1cccc(C)c1: opening of the three-membered ring with hydrogen | -1.543 | -1.193
Cc1cccc(S(=O)(=O)NCCN)c1 + methane, C → CCNS(=O)(=O)c1cccc(C)c1 + methylamine, CN: exchange of groups with methane | 0.291 | 0.182
Cc1cccc(S(=O)(=O)NCCN)c1 + chlorine, ClCl → NCCNS(=O)(=O)c1cccc(CCl)c1 + hydrogen chloride, Cl: chlorination of a saturated carbon | -1.099 | -1.052
Cc1cccc(S(=O)(=O)NCCN)c1 + nitric acid, O[N+](=O)[O-] → Cc1cc([N+](=O)[O-])cc(S(=O)(=O)NCCN)c1 + water, O: nitration of the aromatic ring with nitric acid | -1.229 | -1.163
Cc1cccc(S(=O)(=O)NCCN)c1 + chlorine, ClCl → Cc1cccc(S(=O)(=O)NC(Cl)CN)c1 + hydrogen chloride, Cl: chlorination of a saturated carbon | -1.264 | -1.236
Cc1cccc(S(=O)(=O)NCCO)c1 + chlorine, ClCl → Cc1cc(S(=O)(=O)NCCO)ccc1Cl + hydrogen chloride, Cl: chlorination of the aromatic ring | -1.252 | -1.228
Cc1cccc(S(=O)(=O)NCCO)c1 + chlorine, ClCl → O=S(=O)(NCCO)c1cccc(CCl)c1 + hydrogen chloride, Cl: chlorination of a saturated carbon | -1.123 | -1.103
Cc1cccc(S(=O)(=O)NCCO)c1 + methane, C → ethanol, CCO + CNS(=O)(=O)c1cccc(C)c1: exchange of groups with methane | 0.260 | 0.116
Cc1cccc(S(=O)(=O)NCCO)c1 → Cc1cccc(S(=O)(=O)NCC=O)c1 + hydrogen, [H][H]: loss of hydrogen from the alcohol | 0.828 | 0.428
Cc1cccc(S(=O)(=O)NCN(C)C)c1 + chlorine, ClCl → Cc1cccc(S(=O)(=O)NC(Cl)N(C)C)c1 + hydrogen chloride, Cl: chlorination of a saturated carbon | -1.511 | -1.474
Cc1cccc(S(=O)(=O)NCN(C)C)c1 + nitric acid, O[N+](=O)[O-] → Cc1cc(S(=O)(=O)NCN(C)C)ccc1[N+](=O)[O-] + water, O: nitration of the aromatic ring with nitric acid | -1.145 | -1.049
Cc1cccc(S(=O)(=O)NCN(C)C)c1 + chlorine, ClCl → Cc1cc(Cl)cc(S(=O)(=O)NCN(C)C)c1 + hydrogen chloride, Cl: chlorination of the aromatic ring | -1.226 | -1.198
Cc1cccc(S(=O)(=O)NCN(C)C)c1 + chlorine, ClCl → CN(C)CNS(=O)(=O)c1cccc(CCl)c1 + hydrogen chloride, Cl: chlorination of a saturated carbon | -1.148 | -1.094
Cc1cccc(S(=O)(=O)NCS(C)(=O)=O)c1 + chlorine, ClCl → Cc1cccc(S(=O)(=O)NCS(=O)(=O)CCl)c1 + hydrogen chloride, Cl: chlorination of a saturated carbon | -0.978 | -0.928
Cc1cccc(S(=O)(=O)NCS(C)(=O)=O)c1 + chlorine, ClCl → Cc1cccc(S(=O)(=O)NC(Cl)S(C)(=O)=O)c1 + hydrogen chloride, Cl: chlorination of a saturated carbon | -1.072 | -1.033
Cc1cccc(S(=O)(=O)NCS(C)(=O)=O)c1 + nitric acid, O[N+](=O)[O-] → Cc1cc([N+](=O)[O-])cc(S(=O)(=O)NCS(C)(=O)=O)c1 + water, O: nitration of the aromatic ring with nitric acid | -1.221 | -1.156
Cc1cccc(S(=O)(=O)NCS(C)(=O)=O)c1 + nitric acid, O[N+](=O)[O-] → Cc1cc(S(=O)(=O)NCS(C)(=O)=O)ccc1[N+](=O)[O-] + water, O: nitration of the aromatic ring with nitric acid | -1.128 | -1.033
Cc1cccc(S(=O)(=O)NCc2ccccc2)c1 + nitric acid, O[N+](=O)[O-] → Cc1cccc(S(=O)(=O)NCc2ccccc2)c1[N+](=O)[O-] + water, O: nitration of the aromatic ring with nitric acid | -1.108 | -0.996
Cc1cccc(S(=O)(=O)NCc2ccccc2)c1 + chlorine, ClCl → Cc1cccc(S(=O)(=O)NC(Cl)c2ccccc2)c1 + hydrogen chloride, Cl: chlorination of a saturated carbon | -1.245 | -1.212
Cc1cccc(S(=O)(=O)NCc2ccccc2)c1 + chlorine, ClCl → O=S(=O)(NCc1ccccc1)c1cccc(CCl)c1 + hydrogen chloride, Cl: chlorination of a saturated carbon | -1.179 | -1.122
Cc1cccc(S(=O)(=O)NCc2ccccc2)c1 + chlorine, ClCl → Cc1cccc(S(=O)(=O)NCc2cccc(Cl)c2)c1 + hydrogen chloride, Cl: chlorination of the aromatic ring | -1.300 | -1.265
N#CCNS(=O)(=O)c1cccc(C#N)c1 + chlorine, ClCl → N#CCNS(=O)(=O)c1cccc(C#N)c1Cl + hydrogen chloride, Cl: chlorination of the aromatic ring | -1.106 | -1.064
N#CCNS(=O)(=O)c1cccc(C#N)c1 + methane, C → hydrogen cyanide, C#N + Cc1cccc(S(=O)(=O)NCC#N)c1: exchange of groups with methane | 0.257 | 0.207
N#CCNS(=O)(=O)c1cccc(C#N)c1 + methane, C → hydrogen cyanide, C#N + CCNS(=O)(=O)c1cccc(C#N)c1: exchange of groups with methane | 0.173 | 0.138
N#CCNS(=O)(=O)c1cccc(C#N)c1 + nitric acid, O[N+](=O)[O-] → N#CCNS(=O)(=O)c1cc(C#N)ccc1[N+](=O)[O-] + water, O: nitration of the aromatic ring with nitric acid | -0.861 | -0.785
N#CCNS(=O)(=O)c1cccc(C(=O)O)c1 + methanol, CO → COC(=O)c1cccc(S(=O)(=O)NCC#N)c1 + water, O: esterification with methanol | -0.233 | -0.177
N#CCNS(=O)(=O)c1cccc(C(=O)O)c1 + water, O → NC(=O)CNS(=O)(=O)c1cccc(C(=O)O)c1: addition of water to the C≡N bond | -0.953 | -0.470
N#CCNS(=O)(=O)c1cccc(C(=O)O)c1 + methane, C → acetonitrile, CC#N + CNS(=O)(=O)c1cccc(C(=O)O)c1: exchange of groups with methane | -0.079 | -0.155
N#CCNS(=O)(=O)c1cccc(C(=O)O)c1 + chlorine, ClCl → N#CC(Cl)NS(=O)(=O)c1cccc(C(=O)O)c1 + hydrogen chloride, Cl: chlorination of a saturated carbon | -0.913 | -0.880